## Conformers (computed, isolated molecules, atoms numbered as in the SMILES, hydrogens last, machine-learned potential, ±0.1 kcal/mol)

### CC#C/C=C/C=C\C=C\P(C)C

| conformer | shape | relative energy (kcal/mol) |
| --- | --- | --- |
| 1 | C4-C5-C6-C7 -180°; C6-C7-C8-C9 -180°; C8-C9-P10-C11 -130° | 0.00 |
| 2 | C4-C5-C6-C7 180°; C6-C7-C8-C9 -180°; C8-C9-P10-C11 130° | 0.00 |
| 3 | C4-C5-C6-C7 180°; C6-C7-C8-C9 -180°; C8-C9-P10-C11 50° | 2.82 |
| 4 | C4-C5-C6-C7 174°; C6-C7-C8-C9 -40°; C8-C9-P10-C11 -127° | 3.00 |
| 5 | C4-C5-C6-C7 -175°; C6-C7-C8-C9 40°; C8-C9-P10-C11 127° | 3.01 |

### CC#C/C=C/C=C/C=C\[SiH3]

| conformer | shape | relative energy (kcal/mol) |
| --- | --- | --- |
| 1 | C4-C5-C6-C7 -180°; C6-C7-C8-C9 -179° | 0.00 |
| 2 | C4-C5-C6-C7 -180°; C6-C7-C8-C9 -179° | 0.01 |
| 3 | C4-C5-C6-C7 179°; C6-C7-C8-C9 -35° | 2.90 |
| 4 | C4-C5-C6-C7 24°; C6-C7-C8-C9 -179° | 3.27 |
| 5 | C4-C5-C6-C7 29°; C6-C7-C8-C9 36° | 6.11 |

### CC#C/C=C/C=C/C=C/c1ccc(C#N)cc1

| conformer | shape | relative energy (kcal/mol) |
| --- | --- | --- |
| 1 | C4-C5-C6-C7 -180°; C6-C7-C8-C9 -180°; C8-C9-C10-C11 -180° | 0.00 |
| 2 | C4-C5-C6-C7 -179°; C6-C7-C8-C9 23°; C8-C9-C10-C11 -168° | 3.34 |
| 3 | C4-C5-C6-C7 27°; C6-C7-C8-C9 27°; C8-C9-C10-C11 -166° | 6.60 |